# Conformers, calculated (isolated molecules, atoms numbered as in the SMILES, hydrogens last, machine-learned potential, ±0.1 kcal/mol)

## CC(C)[C@H](CO)[C@@H]1CC[C@H]2CCSC[C@H]2C1

conformer,shape,ΔE (kcal/mol)
1,C1-C2-C4-C5 65°; C2-C4-C5-O6 171°; C4-C5-O6-H27 -63°; C2-C4-C7-C8 -135°; C4 on C7 equatorial; C11 on C10 equatorial; C14 on C15 axial; C9 on C10 axial; C16 on C15 equatorial,0.00
2,C1-C2-C4-C5 58°; C2-C4-C5-O6 71°; C4-C5-O6-H27 61°; C2-C4-C7-C8 -34°; C4 on C7 equatorial; C11 on C10 equatorial; C14 on C15 axial; C9 on C10 axial; C16 on C15 equatorial,0.21
3,C1-C2-C4-C5 -161°; C2-C4-C5-O6 165°; C4-C5-O6-H27 71°; C2-C4-C7-C8 -138°; C4 on C7 equatorial; C11 on C10 equatorial; C14 on C15 axial; C9 on C10 axial; C16 on C15 equatorial,0.23
4,C1-C2-C4-C5 -136°; C2-C4-C5-O6 -72°; C4-C5-O6-H27 68°; C2-C4-C7-C8 -65°; C4 on C7 equatorial; C11 on C10 equatorial; C14 on C15 axial; C9 on C10 axial; C16 on C15 equatorial,0.84
5,C1-C2-C4-C5 41°; C2-C4-C5-O6 -80°; C4-C5-O6-H27 -179°; C2-C4-C7-C8 47°; C4 on C7 equatorial; C11 on C10 equatorial; C14 on C15 axial; C9 on C10 axial; C16 on C15 equatorial,0.88

## CC(C)[C@H](CO)CC(=O)ONc1ccccc1F

conformer,shape,ΔE (kcal/mol)
1,C1-C2-C4-C5 -69°; C2-C4-C5-O6 172°; C4-C5-O6-H29 -66°; C2-C4-C7-C8 -60°; C4-C7-C8-O9 -59°,0.00
2,C1-C2-C4-C5 55°; C2-C4-C5-O6 155°; C4-C5-O6-H29 77°; C2-C4-C7-C8 -169°; C4-C7-C8-O9 -81°; hydrogen bond O6-H···O9 2.03 Å,0.90
3,C1-C2-C4-C5 -57°; C2-C4-C5-O6 -62°; C4-C5-O6-H29 -178°; C2-C4-C7-C8 -85°; C4-C7-C8-O9 -38°; hydrogen bond N11-H···O9 2.00 Å,0.92
4,C1-C2-C4-C5 -57°; C2-C4-C5-O6 -64°; C4-C5-O6-H29 70°; C2-C4-C7-C8 -84°; C4-C7-C8-O9 -35°; hydrogen bond N11-H···O9 2.05 Å,0.92
5,C1-C2-C4-C5 74°; C2-C4-C5-O6 -177°; C4-C5-O6-H29 -60°; C2-C4-C7-C8 -166°; C4-C7-C8-O9 -145°; hydrogen bond N11-H···O9 2.02 Å,1.28

## CC(C)[C@H](CO)NC(=O)c1cc([N+](=O)[O-])on1

conformer,shape,ΔE (kcal/mol)
1,C1-C2-C4-C5 -177°; C2-C4-C5-O6 -61°; C4-C5-O6-H28 -171°; C2-C4-N7-C8 -106°; C4-N7-C8-O9 1°,0.00
2,C1-C2-C4-C5 60°; C2-C4-C5-O6 146°; C4-C5-O6-H28 54°; C2-C4-N7-C8 -175°; C4-N7-C8-O9 -4°; hydrogen bond O6-H···O9 1.90 Å,0.46
3,C1-C2-C4-C5 -56°; C2-C4-C5-O6 -64°; C4-C5-O6-H28 76°; C2-C4-N7-C8 -104°; C4-N7-C8-O9 3°,0.54
4,C1-C2-C4-C5 -52°; C2-C4-C5-O6 -169°; C4-C5-O6-H28 -37°; C2-C4-N7-C8 -150°; C4-N7-C8-O9 -1°; hydrogen bond O6-H···O9 2.12 Å,0.58
5,C1-C2-C4-C5 -66°; C2-C4-C5-O6 -178°; C4-C5-O6-H28 -28°; C2-C4-N7-C8 -147°; C4-N7-C8-O9 -1°; hydrogen bond O6-H···O9 2.10 Å,1.41

## CC(C)[C@H](CO)c1ccccc1[C@H](O)/C(=N\O)[Si](C)(C)C

conformer,shape,ΔE (kcal/mol)
1,C1-C2-C4-C5 -173°; C2-C4-C5-O6 -51°; C4-C5-O6-H32 -85°; C2-C4-C7-C8 -125°; C11-C12-C13-O14 77°; hydrogen bond O6-H···O17 1.89 Å,0.00
2,C1-C2-C4-C5 -56°; C2-C4-C5-O6 90°; C4-C5-O6-H32 86°; C2-C4-C7-C8 50°; C11-C12-C13-O14 -106°,0.86
3,C1-C2-C4-C5 -54°; C2-C4-C5-O6 80°; C4-C5-O6-H32 166°; C2-C4-C7-C8 52°; C11-C12-C13-O14 -110°,1.75
4,C1-C2-C4-C5 46°; C2-C4-C5-O6 63°; C4-C5-O6-H32 61°; C2-C4-C7-C8 93°; C11-C12-C13-O14 108°; hydrogen bond O14-H···O17 1.91 Å,2.46
5,C1-C2-C4-C5 157°; C2-C4-C5-O6 159°; C4-C5-O6-H32 -176°; C2-C4-C7-C8 -117°; C11-C12-C13-O14 39°; hydrogen bond O14-H···O17 2.14 Å,3.64

## CC(C)[C@H](CO)c1ccccc1[C@@H](O)/C(=N\O)[Si](C)(C)C

conformer,shape,ΔE (kcal/mol)
1,C1-C2-C4-C5 -50°; C2-C4-C5-O6 -53°; C4-C5-O6-H32 -174°; C2-C4-C7-C8 62°; C11-C12-C13-O14 -13°,0.00
2,C1-C2-C4-C5 -48°; C2-C4-C5-O6 -56°; C4-C5-O6-H32 163°; C2-C4-C7-C8 -117°; C11-C12-C13-O14 -80°; hydrogen bond O14-H···O6 1.91 Å,0.53
3,C1-C2-C4-C5 66°; C2-C4-C5-O6 167°; C4-C5-O6-H32 179°; C2-C4-C7-C8 79°; C11-C12-C13-O14 -15°,1.62
4,C1-C2-C4-C5 -55°; C2-C4-C5-O6 76°; C4-C5-O6-H32 74°; C2-C4-C7-C8 56°; C11-C12-C13-O14 -99°,1.92
5,C1-C2-C4-C5 -79°; C2-C4-C5-O6 67°; C4-C5-O6-H32 178°; C2-C4-C7-C8 103°; C11-C12-C13-O14 -74°; hydrogen bond O14-H···O17 1.88 Å,3.71

## CC(C)[C@H](Cc1ccco1)C1(Oc2ccccc2)CCCC1

conformer,shape,ΔE (kcal/mol)
1,C1-C2-C4-C5 -87°; C2-C4-C5-C6 63°; C4-C5-C6-C7 -121°; C2-C4-C11-O12 67°; C4-C11-O12-C13 -167°,0.00
2,C1-C2-C4-C5 79°; C2-C4-C5-C6 75°; C4-C5-C6-C7 -115°; C2-C4-C11-O12 -45°; C4-C11-O12-C13 -73°,0.02
3,C1-C2-C4-C5 35°; C2-C4-C5-C6 67°; C4-C5-C6-C7 -122°; C2-C4-C11-O12 -47°; C4-C11-O12-C13 -64°,0.26
4,C1-C2-C4-C5 -169°; C2-C4-C5-C6 -66°; C4-C5-C6-C7 -119°; C2-C4-C11-O12 -72°; C4-C11-O12-C13 -67°,0.44
5,C1-C2-C4-C5 35°; C2-C4-C5-C6 69°; C4-C5-C6-C7 80°; C2-C4-C11-O12 165°; C4-C11-O12-C13 81°,0.79